Reaction energies, computed (gas phase, 298.15 K, ±2 to 5 kJ/mol)

reaction                                                                                                          type                                             ΔH (kJ/mol)
C=CCC(N)CC=C + hydrogen chloride (Cl) = C=CCC(N)CC(C)Cl                                                           addition of hydrogen chloride to the C=C bond    -72
C=CCC(N)CC=C + hydrogen ([H][H]) = C=CCC(N)CCC                                                                    hydrogenation of the C=C bond                    -125
CC(=O)c1ncccc1Oc1cn[nH]c1OC(C)NO + chlorine (ClCl) = CC(=O)c1ncccc1Oc1cn[nH]c1OC(CCl)NO + hydrogen chloride (Cl)  chlorination of a saturated carbon               -109
CC(=O)c1ncccc1Oc1cn[nH]c1OC(C)NO + water (O) = CC(NO)Oc1[nH]ncc1Oc1cccnc1C(C)(O)O                                 hydration of the carbonyl group                  -22
N#Cc1cc(Cl)cc(C(N)=O)c1 + water (O) = NC(=O)c1cc(Cl)cc(C(N)=O)c1                                                  addition of water to the C≡N bond                -81
N#Cc1cc(Cl)cc(C(N)=O)c1 + nitric acid (O[N+](=O)[O-]) = N#Cc1cc(Cl)c([N+](=O)[O-])c(C(N)=O)c1 + water (O)         nitration of the aromatic ring with nitric acid  -81
CC(C)(C)C=CC=C=O + hydrogen bromide (Br) = CC(C)(C)C(Br)CC=C=O                                                    addition of hydrogen bromide to the C=C bond     -54
CC(C)(C)C=CC=C=O + methane (C) = ethane (CC) + CC(C)C=CC=C=O                                                      exchange of groups with methane                  20
O=C(O)C1CC1=O + methanol (CO) = COC1(O)CC1C(=O)O                                                                  addition of methanol to the carbonyl group       -101
O=C(O)C1CC1=O + methane (C) = CC1CC1=O + formic acid (O=CO)                                                       exchange of groups with methane                  39
C=CCNC=Cc1cccs1 + 1,3-butadiene (C=CC=C) = C=CCNC1CC=CCC1c1cccs1                                                  Diels-Alder reaction with 1,3-butadiene          -138
C=CCNC=Cc1cccs1 + methane (C) = ethylene (C=C) + CCNC=Cc1cccs1                                                    exchange of groups with methane                  20
OB(O)c1ccc(CCl)cc1 + chlorine (ClCl) = OB(O)c1ccc(CCl)cc1Cl + hydrogen chloride (Cl)                              chlorination of the aromatic ring                -128
OB(O)c1ccc(CCl)cc1 + nitric acid (O[N+](=O)[O-]) = O=[N+]([O-])c1cc(B(O)O)ccc1CCl + water (O)                     nitration of the aromatic ring with nitric acid  -113
N#Cc1ccc(C(CC2CO2)=NO)cc1 + water (O) = N#Cc1ccc(C(CC(O)CO)=NO)cc1                                                opening of the epoxide with water                -92
N#Cc1ccc(C(CC2CO2)=NO)cc1 + chlorine (ClCl) = N#Cc1ccc(C(CC2(Cl)CO2)=NO)cc1 + hydrogen chloride (Cl)              chlorination of a saturated carbon               -121